Conformers, computed (gas phase, atoms numbered as in the SMILES, hydrogens last, from a machine-learned potential, ±0.4 kJ/mol):

**O=S(=O)(N[C@]12C[C@@H]3CCNC[C@H]3[C@@H]1CCN2)c1cccs1**

| conformer | shape | energy above the lowest (kJ/mol) |
| --- | --- | --- |
| 1 | O1-S2-N4-C5 -148°; S2-N4-C5-C6 -67°; O1-S2-C17-C18 -52°; C6 on C7 equatorial; C13 on C12 equatorial | 0.00 |
| 2 | O1-S2-N4-C5 -169°; S2-N4-C5-C6 -72°; O1-S2-C17-C18 139°; C6 on C7 equatorial; C13 on C12 equatorial; hydrogen bond N16-H···O3 2.20 Å | 1.41 |
| 3 | O1-S2-N4-C5 -16°; S2-N4-C5-C6 -67°; O1-S2-C17-C18 147°; C6 on C7 equatorial; C13 on C12 equatorial; hydrogen bond N16-H···O1 2.25 Å | 6.17 |
| 4 | O1-S2-N4-C5 -161°; S2-N4-C5-C6 -58°; O1-S2-C17-C18 -153°; C6 on C7 equatorial; C13 on C12 equatorial | 11.40 |
| 5 | O1-S2-N4-C5 -164°; S2-N4-C5-C6 -62°; O1-S2-C17-C18 30°; C6 on C7 equatorial; C13 on C12 equatorial | 12.29 |

**O=S(=O)(N[C@]12CC[C@H]1CCCSC2)c1ccc2ccccc2c1**

| conformer | shape | energy above the lowest (kJ/mol) |
| --- | --- | --- |
| 1 | O1-S2-N4-C5 -18°; S2-N4-C5-C6 -58°; O1-S2-C14-C15 177° | 0.00 |
| 2 | O1-S2-N4-C5 26°; S2-N4-C5-C6 42°; O1-S2-C14-C15 -176° | 2.20 |
| 3 | O1-S2-N4-C5 174°; S2-N4-C5-C6 36°; O1-S2-C14-C15 -40° | 4.90 |
| 4 | O1-S2-N4-C5 14°; S2-N4-C5-C6 -70°; O1-S2-C14-C15 37° | 7.06 |
| 5 | O1-S2-N4-C5 149°; S2-N4-C5-C6 -66°; O1-S2-C14-C15 47° | 11.65 |

**O=S(=O)(N[C@]12CC[C@H]1CCNC2)C1CCCC1**

| conformer | shape | energy above the lowest (kJ/mol) |
| --- | --- | --- |
| 1 | O1-S2-N4-C5 -141°; S2-N4-C5-C6 -54°; O1-S2-C13-C14 70° | 0.00 |
| 2 | O1-S2-N4-C5 -10°; S2-N4-C5-C6 -61°; O1-S2-C13-C14 60°; N4 on C5 axial; C6 on C5 axial; C7 on C8 axial | 5.10 |
| 3 | O1-S2-N4-C5 -20°; S2-N4-C5-C6 -52°; O1-S2-C13-C14 -55° | 8.68 |
| 4 | O1-S2-N4-C5 -139°; S2-N4-C5-C6 -64°; O1-S2-C13-C14 -54° | 9.23 |

**O=S(=O)(N[C@]12CC[C@@H]1CCNC2)C1CCCC1**

| conformer | shape | energy above the lowest (kJ/mol) |
| --- | --- | --- |
| 1 | O1-S2-N4-C5 -140°; S2-N4-C5-C6 -64°; O1-S2-C13-C14 -47°; N4 on C5 axial; C6 on C5 equatorial; C7 on C8 equatorial | 0.00 |
| 2 | O1-S2-N4-C5 26°; S2-N4-C5-C6 -86°; O1-S2-C13-C14 49°; N4 on C5 axial; C6 on C5 equatorial; C7 on C8 equatorial | 11.22 |
| 3 | O1-S2-N4-C5 -172°; S2-N4-C5-C6 -50°; O1-S2-C13-C14 44°; N4 on C5 axial; C6 on C5 equatorial; C7 on C8 equatorial | 11.96 |
| 4 | O1-S2-N4-C5 -102°; S2-N4-C5-C6 -87°; O1-S2-C13-C14 -171°; N4 on C5 axial; C6 on C5 equatorial; C7 on C8 equatorial | 12.29 |
| 5 | O1-S2-N4-C5 21°; S2-N4-C5-C6 -84°; O1-S2-C13-C14 172°; N4 on C5 axial; C6 on C5 equatorial; C7 on C8 equatorial | 14.61 |

**O=S(=O)(N[C@]12CC[C@H]1SC2)c1ccsc1**

| conformer | shape | energy above the lowest (kJ/mol) |
| --- | --- | --- |
| 1 | O1-S2-N4-C5 -168°; S2-N4-C5-C6 171°; O1-S2-C11-C12 -157° | 0.00 |
| 2 | O1-S2-N4-C5 152°; S2-N4-C5-C6 53°; O1-S2-C11-C12 51° | 0.71 |
| 3 | O1-S2-N4-C5 -154°; S2-N4-C5-C6 161°; O1-S2-C11-C12 -50° | 1.02 |
| 4 | O1-S2-N4-C5 172°; S2-N4-C5-C6 -83°; O1-S2-C11-C12 -34° | 3.87 |
| 5 | O1-S2-N4-C5 -155°; S2-N4-C5-C6 165°; O1-S2-C11-C12 111° | 5.68 |

**O=S(=O)(N[C@]12CCC[C@H]1[C@H]1CCC[C@H]1S2)c1nnno1**

| conformer | shape | energy above the lowest (kJ/mol) |
| --- | --- | --- |
| 1 | O1-S2-N4-C5 37°; S2-N4-C5-C6 -74°; O1-S2-C16-N17 -160° | 0.00 |
| 2 | O1-S2-N4-C5 32°; S2-N4-C5-C6 46°; O1-S2-C16-N17 -135° | 5.78 |
| 3 | O1-S2-N4-C5 -50°; S2-N4-C5-C6 168°; O1-S2-C16-N17 6° | 8.96 |
| 4 | O1-S2-N4-C5 164°; S2-N4-C5-C6 48°; O1-S2-C16-N17 -131° | 10.81 |
| 5 | O1-S2-N4-C5 -174°; S2-N4-C5-C6 -176°; O1-S2-C16-N17 -65° | 12.29 |